## Conformers (computed, isolated molecules, atoms numbered as in the SMILES, hydrogens last, ±0.4 kJ/mol)

### c1cc2cc3c(cc2cn1)CCCCC3

conformer: shape, energy above the lowest (kJ/mol)
1: differs in other angles, 0.0
2: differs in other angles, 11.0
3: differs in other angles, 16.9

### c1cc2cc3c(cc2cn1)CCCCCC3

1: differs in other angles, 0.0
2: differs in other angles, 0.2
3: differs in other angles, 17.5
4: differs in other angles, 23.4
5: differs in other angles, 30.9

### c1cc2cc3c(cc2cn1)CNCC3

1: differs in other angles, 0.0
2: differs in other angles, 0.7

### c1cc2cc3c(cc2nn1)CCCC3

1: differs in other angles, 0.0
2: differs in other angles, 6.0

### c1cc2cc3c(cc2s1)CSCC3

1: differs in other angles, 0.0
2: differs in other angles, 1.9

### c1cc2cc3ccc(O[C@H]4CCc5nc[nH]c54)cc3nc2nn1

1: C7-C8-O9-C10 176°; C8-O9-C10-C11 176°, 0.0
2: C7-C8-O9-C10 177°; C8-O9-C10-C11 77°, 6.4
3: C7-C8-O9-C10 178°; C8-O9-C10-C11 -60°, 17.4
4: C7-C8-O9-C10 -7°; C8-O9-C10-C11 79°, 20.5